Calculated positions (Å), relaxed molecules. Atoms in the order of the SMILES, hydrogens last

atom	x (Å)	y (Å)	z (Å)
C1	-1.78	0.54	2.28
C2	-0.60	1.07	1.98
C3	0.51	0.33	1.28
C4	1.72	0.34	2.10
C5	2.73	0.39	2.77
C6	3.94	0.42	3.58
C7	0.81	0.93	-0.10
C8	-0.38	0.85	-1.07
C9	-0.01	1.48	-2.39
C10	-0.59	2.58	-2.87
C11	-0.85	-0.58	-1.29
C12	0.04	-1.58	-1.69
C13	-0.40	-2.88	-1.90
C14	-1.74	-3.20	-1.70
C15	-2.63	-2.21	-1.30
C16	-2.19	-0.91	-1.10
H17	-2.01	-0.49	2.04
H18	-2.55	1.11	2.77
H19	-0.39	2.11	2.22
H20	0.19	-0.71	1.14
H21	4.83	0.37	2.94
H22	3.97	-0.42	4.26
H23	3.99	1.34	4.16
H24	1.09	1.98	0.02
H25	1.67	0.42	-0.52
H26	-1.21	1.41	-0.65
H27	0.77	0.99	-2.95
H28	-1.38	3.09	-2.33
H29	-0.28	3.00	-3.82
H30	1.09	-1.34	-1.84
H31	0.30	-3.64	-2.21
H32	-2.09	-4.21	-1.86
H33	-3.68	-2.45	-1.15
H34	-2.88	-0.14	-0.78

Bonds of each atom but hydrogen, with their lengths:
C1: C2 1.33, H17 1.08, H18 1.08
C2: C1 1.33, C3 1.51, H19 1.09
C3: C2 1.51, C4 1.46, C7 1.53, H20 1.10
C4: C3 1.46, C5 1.21
C5: C4 1.21, C6 1.46
C6: C5 1.46, H21 1.10, H22 1.08, H23 1.09
C7: C3 1.53, C8 1.54, H24 1.09, H25 1.08
C8: C7 1.54, C9 1.51, C11 1.52, H26 1.09
C9: C8 1.51, C10 1.33, H27 1.08
C10: C9 1.33, H28 1.08, H29 1.08
C11: C8 1.52, C12 1.40, C16 1.39
C12: C11 1.40, C13 1.39, H30 1.09
C13: C12 1.39, C14 1.39, H31 1.08
C14: C13 1.39, C15 1.39, H32 1.08
C15: C14 1.39, C16 1.39, H33 1.09
C16: C11 1.39, C15 1.39, H34 1.08

Double bonds: C1=C2, C9=C10
Triple bond: C4#C5
Aromatic bonds: C11:C12, C11:C16, C12:C13, C13:C14, C14:C15, C15:C16

SMILES: C=C[C@H](C#CC)C[C@@H](C=C)c1ccccc1


atom	x (Å)	y (Å)	z (Å)
C1	-3.97	0.97	0.31
C2	-2.95	0.34	0.89
C3	-1.61	0.16	0.25
N4	-1.37	-1.26	0.05
C5	-0.38	-1.67	-0.83
C6	0.60	-0.90	-1.34
C7	1.59	-1.44	-2.21
C8	2.44	-1.87	-2.96
C9	3.47	-2.38	-3.86
C10	-0.54	0.80	1.12
C11	0.18	0.06	2.06
C12	1.11	0.67	2.88
C13	1.33	2.03	2.74
F14	2.23	2.63	3.54
C15	0.64	2.80	1.82
C16	-0.29	2.17	1.00
H17	-4.92	1.09	0.81
H18	-3.87	1.40	-0.68
H19	-3.06	-0.08	1.89
H20	-1.61	0.68	-0.72
H21	-2.21	-1.80	-0.01
H22	-0.43	-2.72	-1.09
H23	0.68	0.14	-1.09
H24	3.67	-3.43	-3.66
H25	4.40	-1.83	-3.74
H26	3.16	-2.29	-4.90
H27	0.00	-1.00	2.13
H28	1.68	0.11	3.61
H29	0.84	3.85	1.74
H30	-0.84	2.75	0.27

Bonds of each atom but hydrogen, with their lengths:
C1: C2 1.33, H17 1.08, H18 1.08
C2: C1 1.33, C3 1.50, H19 1.09
C3: C2 1.50, N4 1.45, C10 1.52, H20 1.10
N4: C3 1.45, C5 1.39, H21 1.00
C5: N4 1.39, C6 1.35, H22 1.08
C6: C5 1.35, C7 1.42, H23 1.07
C7: C6 1.42, C8 1.21
C8: C7 1.21, C9 1.46
C9: C8 1.46, H24 1.09, H25 1.09, H26 1.09
C10: C3 1.52, C11 1.40, C16 1.40
C11: C10 1.40, C12 1.38, H27 1.08
C12: C11 1.38, C13 1.38, H28 1.08
C13: C12 1.38, F14 1.35, C15 1.38
F14: C13 1.35
C15: C13 1.38, C16 1.39, H29 1.07
C16: C10 1.40, C15 1.39, H30 1.08

Double bonds: C1=C2, C5=C6
Triple bond: C7#C8
Aromatic bonds: C10:C11, C10:C16, C11:C12, C12:C13, C13:C15, C15:C16

SMILES: C=C[C@H](N/C=C/C#CC)c1ccc(F)cc1


atom	x (Å)	y (Å)	z (Å)
C1	-2.15	1.83	-1.81
C2	-1.51	0.48	-1.70
O3	-1.71	-0.46	-2.42
O4	-0.68	0.44	-0.64
C5	-0.01	-0.83	-0.47
C6	0.79	-0.72	0.78
N7	0.33	-0.89	1.97
O8	-1.03	-1.18	1.97
C9	2.25	-0.38	0.67
N10	2.90	-0.23	1.84
O11	2.77	-0.27	-0.42
H12	-2.81	1.85	-2.67
H13	-2.72	2.04	-0.91
H14	-1.39	2.59	-1.91
H15	-0.75	-1.62	-0.40
H16	0.65	-1.01	-1.32
H17	-1.21	-1.31	2.90
H18	2.42	-0.34	2.71
H19	3.88	-0.01	1.82

Bonds of each atom but hydrogen, with their lengths:
C1: C2 1.50, H12 1.08, H13 1.09, H14 1.08
C2: C1 1.50, O3 1.20, O4 1.35
O3: C2 1.20
O4: C2 1.35, C5 1.45
C5: O4 1.45, C6 1.49, H15 1.08, H16 1.09
C6: C5 1.49, N7 1.29, C9 1.50
N7: C6 1.29, O8 1.39
O8: N7 1.39, H17 0.96
C9: C6 1.50, N10 1.35, O11 1.21
N10: C9 1.35, H18 1.00, H19 1.00
O11: C9 1.21

Double bonds: C2=O3, C6=N7, C9=O11

SMILES: CC(=O)OC/C(=N\O)C(N)=O


atom	x (Å)	y (Å)	z (Å)
O1	-0.18	2.66	1.32
C2	0.59	2.76	0.43
F3	0.73	3.91	-0.26
C4	1.55	1.74	-0.12
O5	1.47	0.51	0.54
C6	0.43	-0.32	0.22
C7	0.47	-1.58	0.83
C8	-0.53	-2.50	0.57
C9	-1.58	-2.18	-0.28
C10	-1.62	-0.93	-0.88
C11	-0.62	0.01	-0.63
H12	1.39	1.65	-1.20
H13	2.56	2.12	0.03
H14	1.30	-1.80	1.49
H15	-0.49	-3.47	1.05
H16	-2.36	-2.90	-0.48
H17	-2.43	-0.66	-1.54
H18	-0.68	0.98	-1.09

Bonds of each atom but hydrogen, with their lengths:
O1: C2 1.18
C2: O1 1.18, F3 1.35, C4 1.50
F3: C2 1.35
C4: C2 1.50, O5 1.40, H12 1.10, H13 1.09
O5: C4 1.40, C6 1.37
C6: O5 1.37, C7 1.40, C11 1.39
C7: C6 1.40, C8 1.38, H14 1.08
C8: C7 1.38, C9 1.39, H15 1.08
C9: C8 1.39, C10 1.39, H16 1.08
C10: C9 1.39, C11 1.40, H17 1.08
C11: C6 1.39, C10 1.40, H18 1.08

Double bond: O1=C2
Aromatic bonds: C6:C7, C6:C11, C7:C8, C8:C9, C9:C10, C10:C11

SMILES: O=C(F)COc1ccccc1


atom	x (Å)	y (Å)	z (Å)
C1	0.46	2.25	0.09
S2	1.45	1.19	1.15
O3	2.53	0.58	0.32
C4	0.19	-0.14	1.44
C5	0.40	-0.62	2.87
C6	-0.03	0.39	3.89
O7	-0.57	1.43	3.62
C8	0.36	-1.27	0.42
C9	-0.13	-0.92	-0.96
C10	0.77	-0.67	-2.00
C11	0.31	-0.32	-3.27
C12	-1.05	-0.22	-3.48
F13	-1.49	0.12	-4.70
C14	-1.97	-0.46	-2.48
C15	-1.50	-0.82	-1.22
H16	-0.37	2.63	0.69
H17	0.10	1.70	-0.77
H18	1.11	3.06	-0.21
H19	-0.78	0.33	1.36
H20	-0.16	-1.54	3.05
H21	1.45	-0.88	3.05
H22	0.15	0.11	4.95
H23	-0.21	-2.13	0.80
H24	1.41	-1.55	0.38
H25	1.83	-0.72	-1.80
H26	1.00	-0.13	-4.08
H27	-3.03	-0.38	-2.69
H28	-2.21	-1.01	-0.42

Bonds of each atom but hydrogen, with their lengths:
C1: S2 1.80, H16 1.09, H17 1.08, H18 1.08
S2: C1 1.80, O3 1.49, C4 1.85
O3: S2 1.49
C4: S2 1.85, C5 1.52, C8 1.53, H19 1.08
C5: C4 1.52, C6 1.50, H20 1.09, H21 1.10
C6: C5 1.50, O7 1.20, H22 1.11
O7: C6 1.20
C8: C4 1.53, C9 1.51, H23 1.10, H24 1.09
C9: C8 1.51, C10 1.40, C15 1.40
C10: C9 1.40, C11 1.40, H25 1.08
C11: C10 1.40, C12 1.38, H26 1.08
C12: C11 1.38, F13 1.34, C14 1.38
F13: C12 1.34
C14: C12 1.38, C15 1.39, H27 1.08
C15: C9 1.40, C14 1.39, H28 1.09

Double bonds: S2=O3, C6=O7
Aromatic bonds: C9:C10, C9:C15, C10:C11, C11:C12, C12:C14, C14:C15

SMILES: C[S@](=O)[C@H](CC=O)Cc1ccc(F)cc1


atom	x (Å)	y (Å)	z (Å)
C1	3.94	-1.75	3.52
C2	3.11	-1.03	3.03
C3	2.13	-0.16	2.39
C4	2.61	0.27	1.00
O5	1.71	1.21	0.42
C6	0.61	0.69	-0.16
O7	0.40	-0.50	-0.20
C8	-0.23	1.76	-0.70
C9	-1.41	1.63	-1.32
C10	-2.22	0.49	-1.66
C11	-2.16	-0.88	-1.54
C12	-3.36	-1.38	-2.11
C13	-4.07	-0.30	-2.54
O14	-3.40	0.84	-2.28
H15	4.66	-2.38	3.97
H16	1.18	-0.68	2.29
H17	1.97	0.73	3.00
H18	3.57	0.79	1.07
H19	2.71	-0.60	0.35
H20	0.17	2.75	-0.57
H21	-1.88	2.55	-1.64
H22	-1.36	-1.43	-1.09
H23	-3.66	-2.41	-2.20
H24	-5.02	-0.19	-3.03

Bonds of each atom but hydrogen, with their lengths:
C1: C2 1.20, H15 1.06
C2: C1 1.20, C3 1.46
C3: C2 1.46, C4 1.53, H16 1.09, H17 1.09
C4: C3 1.53, O5 1.42, H18 1.09, H19 1.09
O5: C4 1.42, C6 1.35
C6: O5 1.35, O7 1.21, C8 1.46
O7: C6 1.21
C8: C6 1.46, C9 1.34, H20 1.08
C9: C8 1.34, C10 1.44, H21 1.08
C10: C9 1.44, C11 1.38, O14 1.38
C11: C10 1.38, C12 1.42, H22 1.07
C12: C11 1.42, C13 1.36, H23 1.08
C13: C12 1.36, O14 1.35, H24 1.07
O14: C10 1.38, C13 1.35

Double bonds: C6=O7, C8=C9
Triple bond: C1#C2
Aromatic bonds: C10:C11, C10:O14, C11:C12, C12:C13, C13:O14

SMILES: C#CCCOC(=O)/C=C\c1ccco1